**Geometry, computed (isolated molecules, Å, at the energy minimum)**

15
C4H4N6S
S 2.9153 2.2664 0.1800
N -0.0841 -1.0084 -1.2009
N -0.2143 0.4073 0.7792
N 2.7732 1.2205 -1.0428
H 1.4920 -0.8177 -2.4968
C 0.9531 0.9654 0.3809
H -2.1812 -1.0442 2.2101
C -0.6483 -0.5405 -0.0216
C 1.6361 0.5620 -0.8027
N -1.7902 -1.1920 0.2956
N -2.6235 -0.7771 1.3385
N 1.5873 1.9439 1.0395
C 1.0345 -0.4680 -1.5796
H -2.6374 0.2378 1.3400
H -2.2125 -1.7552 -0.4194

Structure: NNc1ncc2nsnc2n1

26
C10H12ClNO2
C 0.9157 -1.1269 0.6929
C -1.0564 2.2556 2.2870
O -1.2647 -2.9001 -0.5621
C 1.4223 -2.1340 -0.3137
H -2.5163 -2.1590 -2.5819
H -1.6472 2.1989 3.1903
C 0.6966 -2.0265 -1.6462
O 1.0922 0.1428 0.1594
N -1.5263 -2.0001 -2.6140
H 1.2878 -3.1266 0.1094
H -0.1258 4.4316 -0.1293
C 0.3871 1.1937 0.6956
H -0.1221 -1.3090 0.9607
C 0.4820 2.3870 -0.0159
H 0.8237 -1.0302 -2.0705
C -0.3753 1.1185 1.8548
C -0.9767 3.4481 1.5828
H -1.5080 4.3225 1.9293
H -0.4292 0.2096 2.4330
Cl 1.8532 -1.3176 2.2266
H 2.4882 -1.9626 -0.4604
H 1.1318 -2.7345 -2.3542
C -0.7817 -2.3476 -1.5327
H -1.1414 -1.4557 -3.3607
H 1.0908 2.4136 -0.9083
C -0.2003 3.5086 0.4279

Structure: NC(=O)CC[C@@H](Cl)Oc1ccccc1

31
C13H12F3N3
C 2.6510 0.8536 -1.0177
H 2.2597 -0.0656 1.4499
C 1.6856 -0.9389 1.1307
F 0.2485 -2.6298 1.9299
H 1.3472 -1.5200 3.1799
N 3.5057 1.5697 -0.7099
H 1.9346 -0.8498 -1.9815
H 2.3917 -1.7439 0.9257
H -2.5961 2.7274 -2.8982
C 1.5430 -0.0482 -1.3563
H 0.3650 1.3118 0.7664
C -2.0713 -1.1430 0.8124
C -1.7272 2.1417 -2.6314
H -1.8767 0.7985 1.5660
N -0.8606 1.8958 -3.6131
H 0.9493 1.0137 -4.0812
C 0.2304 1.1906 -3.2906
C 0.8463 -0.5903 -0.0823
C 0.7709 -1.3713 2.2674
C -0.3914 -0.4278 2.5477
F -3.0067 -1.4078 1.7654
C 0.4089 0.7210 -2.0054
N -1.6487 1.7523 -1.3526
H 0.0234 0.4729 3.0057
H -1.5500 -2.0726 0.6016
C -0.1804 0.4915 0.2775
C -1.1913 -0.0087 1.3019
C -0.5801 1.0221 -1.0709
H 0.3049 -1.4803 -0.4124
F -2.7409 -0.7724 -0.3093
H -1.0447 -0.8921 3.2849

Structure: N#C[C@@H]1c2cncnc2[C@@H]2[C@@H]1C[C@H](F)C[C@@H]2C(F)F

31
C13H12F3N3
C -0.4185 1.9227 0.4593
C -0.7943 2.2272 -0.9737
H -0.6184 -1.4017 3.7885
C 0.7939 -0.1640 -0.3491
H -1.2630 1.3942 0.9116
N -1.3783 -2.6111 2.2928
C 0.3660 0.1708 -1.7762
H 1.7277 1.6791 0.3751
F 0.2107 3.0228 -1.5310
C -1.4082 -2.8223 0.9809
F 1.4532 -1.7376 -2.6112
C -0.0555 -1.1052 0.4714
C -0.9303 0.9716 -1.8096
F 0.0987 -0.6598 -3.9478
H -0.5219 -1.7432 -2.3927
C 2.2607 0.0973 2.3948
H -2.0112 -3.6538 0.6425
N 3.3429 -0.1909 2.6826
C 0.8479 1.0718 0.5775
H -1.7575 0.3774 -1.4113
C 0.0372 -0.7792 1.8228
C 0.8930 0.4551 2.0032
N -0.7793 -2.1225 0.0240
H -1.7105 2.8162 -1.0094
H -1.1770 1.2423 -2.8347
H -0.2869 2.8551 1.0091
H 1.7939 -0.6082 -0.3896
C 0.2764 -1.0555 -2.6562
C -0.6416 -1.5753 2.7199
H 0.4935 1.1418 2.7504
H 1.1568 0.7849 -2.2141

Structure: N#C[C@@H]1c2cncnc2[C@@H]2[C@H]1C[C@@H](F)C[C@@H]2C(F)F

35
C18H14N2S
C -0.6504 -1.2534 -0.6970
N 0.5286 -1.3897 -0.1209
H -2.1664 0.1682 -1.3516
H 0.8598 3.3119 -1.2065
C -1.1930 0.0995 -0.8787
C 0.9076 -5.0824 -0.1454
H -2.6737 4.8197 0.0945
C -1.6169 4.7662 0.3563
C -1.4171 -2.3654 -1.1434
H -2.3770 -2.1920 -1.6094
N 5.1483 -4.2823 1.9871
H -1.9818 2.8637 1.3342
C 4.1108 -4.1611 1.4867
H 0.3695 -5.9658 -0.4619
H -1.4966 -4.4950 -1.3044
H -2.0863 2.5489 -1.1322
H -0.2768 3.3118 1.2019
H -0.2852 3.2760 -2.5571
C -1.3522 5.6926 1.4464
S -0.6488 5.1972 -1.1491
C -0.9333 -3.6315 -0.9759
C 2.1325 -5.1968 0.4528
H 0.4127 1.1150 -0.0200
C -1.1364 6.4444 2.3635
C 2.2854 -2.7779 0.6673
H 2.5832 -6.1635 0.6207
C -1.1055 2.5908 -0.6509
H 2.8070 -1.8841 0.9766
H -0.9423 7.1111 3.1663
C 1.0197 -2.6440 0.0493
C -0.1793 3.4724 -1.4929
C -0.5606 1.2117 -0.4911
C -1.2374 3.3214 0.6832
C 2.8256 -4.0278 0.8620
C 0.3264 -3.8098 -0.3605

Structure: C#C[C@@H]1C[C@H](/C=C/c2ccc3ccc(C#N)cc3n2)CS1